Bond dissociation enthalpies, computed (isolated molecules, 298.15 K, ±0.5 kcal/mol)

COC1CCC(=O)C(C(C)(C)C)C1

bond: radicals formed | bond dissociation enthalpy (kcal/mol)
C-C: COC1C[CH]C(=O)CC1 + tert-butyl radical (C[C](C)C) | 76.0
C-O: methyl radical ([CH3]) + CC(C)(C)C1CC([O])CCC1=O | 84.8
C-C: COC1CCC(=O)C([C](C)C)C1 + methyl radical ([CH3]) | 86.1
C-O: methoxy radical (C[O]) + CC(C)(C)C1C[CH]CCC1=O | 87.3
C-H: COC1CCC(=O)[C](C(C)(C)C)C1 + hydrogen atom ([H]) | 89.6
C-H: COC1C[CH]C(=O)C(C(C)(C)C)C1 + hydrogen atom ([H]) | 92.8
C-H: [CH2]OC1CCC(=O)C(C(C)(C)C)C1 + hydrogen atom ([H]) | 95.7
C-H: CO[C]1CCC(=O)C(C(C)(C)C)C1 + hydrogen atom ([H]) | 96.1
C-H: COC1[CH]C(C(C)(C)C)C(=O)CC1 + hydrogen atom ([H]) | 97.8
C-H: COC1[CH]CC(=O)C(C(C)(C)C)C1 + hydrogen atom ([H]) | 99.2
C-H: [CH2]C(C)(C)C1CC(OC)CCC1=O + hydrogen atom ([H]) | 101.5

COC1CCC(=O)C(C(C)=O)C1

C-C: COC1C[CH]C(=O)CC1 + acetyl radical (C[C]=O) | 74.6
C-O: methyl radical ([CH3]) + CC(=O)C1CC([O])CCC1=O | 84.8
C-C: COC1CCC(=O)C([C]=O)C1 + methyl radical ([CH3]) | 85.9
C-O: methoxy radical (C[O]) + CC(=O)C1C[CH]CCC1=O | 87.4
C-H: COC1CCC(=O)[C](C(C)=O)C1 + hydrogen atom ([H]) | 88.1
C-H: COC1C[CH]C(=O)C(C(C)=O)C1 + hydrogen atom ([H]) | 91.2
C-H: [CH2]OC1CCC(=O)C(C(C)=O)C1 + hydrogen atom ([H]) | 95.5
C-H: [CH2]C(=O)C1CC(OC)CCC1=O + hydrogen atom ([H]) | 96.3
C-H: CO[C]1CCC(=O)C(C(C)=O)C1 + hydrogen atom ([H]) | 96.6
C-H: COC1[CH]C(C(C)=O)C(=O)CC1 + hydrogen atom ([H]) | 99.0
C-H: COC1[CH]CC(=O)C(C(C)=O)C1 + hydrogen atom ([H]) | 99.2

COC1CCC(=O)C(C(N)=O)C1

C-C: COC1C[CH]C(=O)CC1 + N[C]=O | 80.5
C-O: methyl radical ([CH3]) + NC(=O)C1CC([O])CCC1=O | 85.8
C-H: COC1CCC(=O)[C](C(N)=O)C1 + hydrogen atom ([H]) | 87.3
C-O: methoxy radical (C[O]) + NC(=O)C1C[CH]CCC1=O | 87.9
C-H: COC1C[CH]C(=O)C(C(N)=O)C1 + hydrogen atom ([H]) | 90.5
C-H: CO[C]1CCC(=O)C(C(N)=O)C1 + hydrogen atom ([H]) | 96.1
C-H: [CH2]OC1CCC(=O)C(C(N)=O)C1 + hydrogen atom ([H]) | 96.5
C-H: COC1[CH]C(C(N)=O)C(=O)CC1 + hydrogen atom ([H]) | 99.8
C-H: COC1[CH]CC(=O)C(C(N)=O)C1 + hydrogen atom ([H]) | 100.4
C-N: COC1CCC(=O)C([C]=O)C1 + amino radical ([NH2]) | 102.1
N-H: COC1CCC(=O)C(C([NH])=O)C1 + hydrogen atom ([H]) | 113.7